Geometry of Cc1c[nH]cc1CN, C6H10N2, computed (isolated molecules, Å, at the energy minimum)

Rotational constants (GHz): 3.176, 1.824, 1.258

18
C6H10N2
H -1.16 2.60 -1.79
C -0.97 1.80 0.16
N 0.27 -2.34 -0.14
C -0.32 0.69 0.62
H 0.80 0.17 2.37
H -1.54 2.54 0.69
C 0.29 0.07 -0.52
H -0.64 -0.80 2.12
H -0.50 -2.43 -0.79
C -0.23 0.21 2.03
C 1.10 -1.19 -0.52
H 1.57 -1.30 -1.50
H 1.90 -1.11 0.22
H 0.81 -3.19 -0.18
C -0.03 0.83 -1.62
H 0.24 0.70 -2.65
N -0.79 1.88 -1.20
H -0.78 0.87 2.70